**Electron affinities of radicals, computed (isolated molecules, 298.15 K, ±1.9 kJ/mol)**

radical          anion             electron affinity (kJ/mol)
COCO[CH]C(C)=O   COCO[CH-]C(C)=O   153
[CH2]C(=O)COCOC  [CH2-]C(=O)COCOC  194